Computed bonds broken and formed (gas phase, 298.15 K, bond dissociation enthalpies in kcal/mol, machine-learned potential, ±0.5 kcal/mol):

CC(=O)OC=CCC(C)C + methane, C -> acetone, CC(C)=O + CC(C)CC=CO: ΔH 11.9 kcal/mol
  broken: C-O in CC(=O)OC=CCC(C)C 73.4, C-H in methane, C 104.7
  formed: C-C in acetone, CC(C)=O 84.2, O-H in CC(C)CC=CO 82.0